Computed conformers of C=CCCOC(=N)Cc1ccc(C(F)(F)F)cc1 (gas phase, atoms numbered as in the SMILES, hydrogens last, ±0.1 kcal/mol)

{"conformer": "1", "shape": "C1-C2-C3-C4 -117°; C2-C3-C4-O5 -63°; C3-C4-O5-C6 -180°; C4-O5-C6-N7 1°; O5-C6-C8-C9 180°", "delta_e_kcal_per_mol": 0.00}
{"conformer": "2", "shape": "C1-C2-C3-C4 -124°; C2-C3-C4-O5 64°; C3-C4-O5-C6 -177°; C4-O5-C6-N7 -1°; O5-C6-C8-C9 -177°", "delta_e_kcal_per_mol": 0.22}
{"conformer": "3", "shape": "C1-C2-C3-C4 -120°; C2-C3-C4-O5 -59°; C3-C4-O5-C6 -82°; C4-O5-C6-N7 0°; O5-C6-C8-C9 180°", "delta_e_kcal_per_mol": 0.35}
{"conformer": "4", "shape": "C1-C2-C3-C4 -117°; C2-C3-C4-O5 63°; C3-C4-O5-C6 -98°; C4-O5-C6-N7 -7°; O5-C6-C8-C9 -176°", "delta_e_kcal_per_mol": 0.36}
{"conformer": "5", "shape": "C1-C2-C3-C4 -118°; C2-C3-C4-O5 -56°; C3-C4-O5-C6 -78°; C4-O5-C6-N7 -9°; O5-C6-C8-C9 -64°", "delta_e_kcal_per_mol": 0.36}